# Computed geometry (isolated molecules, Å, at the energy minimum)

## C=CO[C@H](F)/C=C/c1cccs1, C9H9FOS

Rotational constants (GHz): 2.657, 0.321, 0.292

21
C9H9FOS
C -1.129 -2.574 3.472
H 1.355 2.077 -4.822
F 0.963 -2.449 1.342
S 0.923 0.490 -3.025
H -1.641 -2.818 4.388
H -0.747 -3.379 2.865
C 1.047 2.016 -3.792
C 0.118 0.436 -0.347
H -0.962 -2.322 0.875
H -1.312 -0.491 3.808
H 0.733 4.077 -3.237
C -0.118 -1.642 1.012
H 0.067 3.211 -0.837
H 0.550 -1.511 -1.054
C 0.218 -0.892 -0.230
C -0.973 -1.289 3.166
H -0.214 1.012 0.507
C 0.360 2.572 -1.656
O -0.380 -0.767 2.048
C 0.720 3.038 -2.947
C 0.423 1.205 -1.538

## C=CO[C@H](F)/C=C\c1cccs1, C9H9FOS

Rotational constants (GHz): 1.737, 0.417, 0.379

21
C9H9FOS
F -1.898 -0.026 0.780
C -0.258 1.673 0.877
H 0.060 -1.417 1.026
H 1.888 -3.245 0.552
C -2.698 -0.160 -2.105
C 2.101 -2.195 0.672
S 3.355 0.017 0.882
H -0.671 2.634 1.150
C -1.117 0.829 0.006
H -3.053 1.910 -2.376
H -2.292 -0.953 -1.499
C 1.637 0.058 1.034
H -0.540 0.189 -0.664
C -2.600 1.127 -1.787
C 1.111 -1.206 0.906
C 0.968 1.328 1.290
H 4.293 -2.192 0.471
C 3.364 -1.673 0.633
H 1.528 2.053 1.868
O -1.945 1.671 -0.715
H -3.233 -0.421 -3.004

## C=CO[C@H](N)/C=C/C(=O)OC, C7H11NO3

Rotational constants (GHz): 3.056, 0.435, 0.396

22
C7H11NO3
O -2.182 2.796 -0.060
O -2.225 1.260 1.577
C -0.188 -0.134 0.381
H -0.334 -2.337 -0.969
C 3.428 -1.588 -1.367
C 0.921 -0.958 -0.194
H 1.762 -0.958 0.505
H -4.134 2.075 1.503
H 2.774 -0.197 -2.810
H 3.269 -2.130 -0.447
H 1.192 -2.892 -0.754
H -0.235 1.401 -1.066
C -0.649 0.994 -0.157
C -1.751 1.782 0.434
H 4.355 -1.751 -1.890
C 2.562 -0.714 -1.885
O 1.356 -0.330 -1.402
H -2.942 3.021 2.408
H -3.545 1.480 3.081
N 0.470 -2.309 -0.356
C -3.282 2.015 2.176
H -0.622 -0.525 1.291